Reaction enthalpies from bond strengths, calculated (isolated molecules, 298.15 K, bond dissociation enthalpies in kcal/mol, from a machine-learned potential, ±0.5 kcal/mol)

NCC1COOO1 + F -> FCC1COOO1 + N
Broken: C-N in NCC1COOO1 86.7, F-H in F 136.3
Formed: C-F in FCC1COOO1 111.8, N-H in N 107.2
ΔH = 223.0 - 219.0 = 4.0 kcal/mol